# Bond lengths and angles, calculated (isolated molecules, atoms numbered as in the SMILES, hydrogens last)

## COC#C[C@H]1N[C@@H]1C(C)(C)C

bond	length (Å)
C1-O2	1.437
O2-C3	1.304
C3#C4	1.206
C4-C5	1.441
C5-N6	1.484
N6-C7	1.465
C7-C8	1.516
C8-C9	1.527
C8-C10	1.525
C8-C11	1.528
C7-C5	1.485
C1-H12	1.084
C1-H13	1.088
C1-H14	1.088
C5-H15	1.081
N6-H16	1.013
C7-H17	1.086
C9-H18	1.091
C9-H19	1.091
C9-H20	1.091
C10-H21	1.090
C10-H22	1.089
C10-H23	1.090
C11-H24	1.090
C11-H25	1.091
C11-H26	1.090

angle	value (degrees)
C1-O2-C3	113.3
O2-C3-C4	178.8
C3-C4-C5	178.7
C4-C5-N6	119.5
C4-C5-C7	119.2
N6-C5-C7	59.1
C5-N6-C7	60.5
N6-C7-C8	118.0
N6-C7-C5	60.4
C8-C7-C5	124.3
C7-C8-C9	108.2
C7-C8-C10	112.0
C7-C8-C11	107.4
C9-C8-C10	109.9

## C=C[C@H](N/C=C/CN)[C@H]1CO1

bond	length (Å)
C1=C2	1.331
C2-C3	1.503
C3-N4	1.454
N4-C5	1.389
C5=C6	1.339
C6-C7	1.493
C7-N8	1.467
C3-C9	1.509
C9-C10	1.458
C10-O11	1.434
O11-C9	1.433
C1-H12	1.083
C1-H13	1.080
C2-H14	1.085
C3-H15	1.093
N4-H16	1.008
C5-H17	1.084
C6-H18	1.081
C7-H19	1.092
C7-H20	1.097
N8-H21	1.012
N8-H22	1.012
C9-H23	1.084
C10-H24	1.082
C10-H25	1.082

angle	value (degrees)
C1-C2-C3	124.0
C2-C3-N4	112.5
C2-C3-C9	113.0
N4-C3-C9	106.2
C3-N4-C5	120.9
N4-C5-C6	127.6
C5-C6-C7	121.9
C6-C7-N8	110.2
C3-C9-C10	123.2
C3-C9-O11	115.2
C10-C9-O11	59.5
C9-C10-O11	59.4
C10-O11-C9	61.2

## C=C[C@H](N/C=C\CN)[C@H]1CO1

bond	length (Å)
C1=C2	1.332
C2-C3	1.503
C3-N4	1.459
N4-C5	1.389
C5=C6	1.343
C6-C7	1.501
C7-N8	1.473
C3-C9	1.511
C9-C10	1.460
C10-O11	1.431
O11-C9	1.432
C1-H12	1.080
C1-H13	1.083
C2-H14	1.084
C3-H15	1.093
N4-H16	1.015
C5-H17	1.082
C6-H18	1.080
C7-H19	1.093
C7-H20	1.094
N8-H21	1.012
N8-H22	1.011
C9-H23	1.085
C10-H24	1.082
C10-H25	1.082

angle	value (degrees)
C1-C2-C3	123.4
C2-C3-N4	112.6
C2-C3-C9	112.8
N4-C3-C9	109.6
C3-N4-C5	118.6
N4-C5-C6	124.5
C5-C6-C7	123.7
C6-C7-N8	111.3
C3-C9-C10	122.2
C3-C9-O11	117.4
C10-C9-O11	59.3
C9-C10-O11	59.4
C10-O11-C9	61.3